Calculated positions (Å), relaxed molecules. Atoms in the order of the SMILES, hydrogens last

21
C8H8N2O2S
O -0.47 -4.32 -0.85
N -1.28 -3.41 -0.78
O -2.46 -3.50 -1.11
C -0.81 -2.12 -0.25
C 0.51 -2.00 0.14
C 0.95 -0.78 0.63
C 0.07 0.30 0.73
C 0.56 1.62 1.26
N 1.78 2.04 0.57
C 1.66 2.72 -0.48
S 0.13 3.24 -1.22
C -1.25 0.14 0.33
C -1.71 -1.07 -0.16
H 1.18 -2.85 0.05
H 1.98 -0.66 0.93
H -0.23 2.37 1.18
H 0.81 1.52 2.32
H 2.55 3.03 -1.02
H 0.71 3.96 -2.18
H -1.94 0.98 0.40
H -2.73 -1.21 -0.48

Bonds of each atom but hydrogen, with their lengths:
O1: N2 1.22
N2: O1 1.22, O3 1.23, C4 1.47
O3: N2 1.23
C4: N2 1.47, C5 1.38, C13 1.39
C5: C4 1.38, C6 1.39, H14 1.09
C6: C5 1.39, C7 1.40, H15 1.08
C7: C6 1.40, C8 1.50, C12 1.39
C8: C7 1.50, N9 1.46, H16 1.09, H17 1.09
N9: C8 1.46, C10 1.26
C10: N9 1.26, S11 1.78, H18 1.09
S11: C10 1.78, H19 1.33
C12: C7 1.39, C13 1.38, H20 1.09
C13: C4 1.39, C12 1.38, H21 1.08

Double bonds: O1=N2, N9=C10
Aromatic bonds: C4:C5, C4:C13, C5:C6, C6:C7, C7:C12, C12:C13

SMILES: O=[N+]([O-])c1ccc(C/N=C\S)cc1


28
C16H11F
C 1.11 -2.43 -4.96
C 0.67 -2.51 -3.84
C 0.14 -2.60 -2.51
C -0.36 -3.83 -2.04
C -0.89 -3.90 -0.76
C -0.91 -2.78 0.05
C -0.41 -1.55 -0.40
C -0.45 -0.40 0.51
C 0.20 0.77 0.33
C 0.16 1.92 1.23
C 1.09 2.95 1.04
C 1.12 4.06 1.88
C 0.20 4.13 2.91
F 0.21 5.19 3.72
C -0.74 3.14 3.12
C -0.76 2.04 2.28
C 0.11 -1.48 -1.69
H 1.50 -2.36 -5.94
H -0.34 -4.69 -2.69
H -1.28 -4.84 -0.40
H -1.32 -2.84 1.05
H -1.03 -0.55 1.41
H 0.83 0.89 -0.55
H 1.80 2.88 0.23
H 1.84 4.85 1.74
H -1.45 3.24 3.93
H -1.51 1.27 2.43
H 0.48 -0.54 -2.09

Bonds of each atom but hydrogen, with their lengths:
C1: C2 1.21, H18 1.06
C2: C1 1.21, C3 1.43
C3: C2 1.43, C4 1.41, C17 1.39
C4: C3 1.41, C5 1.39, H19 1.08
C5: C4 1.39, C6 1.38, H20 1.08
C6: C5 1.38, C7 1.40, H21 1.08
C7: C6 1.40, C8 1.47, C17 1.39
C8: C7 1.47, C9 1.35, H22 1.08
C9: C8 1.35, C10 1.46, H23 1.09
C10: C9 1.46, C11 1.40, C16 1.40
C11: C10 1.40, C12 1.39, H24 1.08
C12: C11 1.39, C13 1.38, H25 1.08
C13: C12 1.38, F14 1.33, C15 1.38
F14: C13 1.33
C15: C13 1.38, C16 1.38, H26 1.08
C16: C10 1.40, C15 1.38, H27 1.09
C17: C3 1.39, C7 1.39, H28 1.09

Double bond: C8=C9
Triple bond: C1#C2
Aromatic bonds: C3:C4, C3:C17, C4:C5, C5:C6, C6:C7, C7:C17, C10:C11, C10:C16, C11:C12, C12:C13, C13:C15, C15:C16

SMILES: C#Cc1cccc(/C=C/c2ccc(F)cc2)c1